Bonds broken and formed, calculated (gas phase, 298.15 K, bond dissociation enthalpies in kcal/mol, machine-learned potential, ±0.5 kcal/mol)

CC(Cl)C(C)(C)C + hydrogen peroxide (OO) → tert-butanol (CC(C)(C)O) + CC(O)Cl
Broken: C-C in CC(Cl)C(C)(C)C 84.1, O-O in hydrogen peroxide (OO) 50.1
Formed: C-O in tert-butanol (CC(C)(C)O) 96.1, C-O in CC(O)Cl 96.3
ΔH = 134.2 - 192.4 = -58.2 kcal/mol